# Dissociation curves (calculated, gas phase, molecules kept rigid in the shapes that they have in contact, zero with the same shapes far apart, machine-learned potential, ±0.1 kcal/mol)

## C=CNC(=O)O and CCO (ethanol), H···O

distance (Å),energy (kcal/mol)
1.33,-4.0
1.53,-11.5
1.73,-13.0
1.93,-12.2
2.13,-10.6
2.43,-7.9
2.73,-5.8
3.23,-3.3
3.73,-2.0
4.73,-0.8
5.73,-0.3
7.73,-0.1

## NC1=NNCC1 and CNC(C)=O (N-methylacetamide), H···O

distance (Å),energy (kcal/mol)
1.68,-4.3
1.88,-7.6
2.08,-8.3
2.28,-7.9
2.48,-7.1
2.78,-5.7
3.08,-4.4
3.58,-3.0
4.08,-2.0
5.08,-1.0
6.08,-0.6
8.08,-0.3

## N[C@@](O)([SiH3])CO and C=O (formaldehyde), H···O

distance (Å),energy (kcal/mol)
1.51,-1.8
1.71,-6.4
1.91,-7.4
2.11,-6.8
2.31,-5.8
2.61,-4.3
2.91,-3.1
3.41,-1.7
3.91,-1.0
4.91,-0.4
5.91,-0.2
7.91,-0.1